Bond dissociation enthalpies of COC(=O)C(N)S (calculated, gas phase, 298.15 K, some bonds left out, ±0.4 kcal/mol):

| bond | radicals formed | bond dissociation enthalpy (kcal/mol) |
| --- | --- | --- |
| C-O | C[O] (methoxy radical) + NC(S)[C]=O | 101.3 |
| C-C | CO[C]=O + N[CH]S | 83.1 |
| C-N | COC(=O)[CH]S + [NH2] (amino radical) | 72.5 |
| C-S | COC(=O)[CH]N + [SH] (sulfanyl radical) | 56.0 |
| C-H | [CH2]OC(=O)C(N)S + [H] (hydrogen atom) | 100.8 |
| C-H | COC(=O)[C](N)S + [H] (hydrogen atom) | 79.5 |
| N-H | COC(=O)C([NH])S + [H] (hydrogen atom) | 101.5 |
| S-H | COC(=O)C(N)[S] + [H] (hydrogen atom) | 88.4 |